**Geometry and vibrations, computed (gas phase, Å, at the energy minimum)**

**c1nc(NCc2ccc3occc3n2)c[nH]1, C11H10N4O**

Vibrational wavenumbers, cm⁻¹: 14, 41, 55, 126, 180, 221, 225, 281, 345, 365, 429, 445, 473, 496, 544, 591, 595, 622, 648, 673, 679, 724, 737, 759, 787, 797, 802, 827, 840, 884, 894, 946, 949, 970, 982, 1037, 1050, 1087, 1121, 1133, 1148, 1158, 1180, 1236, 1252, 1276, 1296, 1307, 1336, 1344, 1361, 1383, 1450, 1469, 1486, 1500, 1504, 1546, 1576, 1628, 1635, 1651, 3006, 3081, 3207, 3220, 3267, 3267, 3285, 3288, 3606, 3690
Zero-point energy: 532 kJ/mol
Entropy at 298.15 K (vibrations below 60 cm^-1 counted as 60): 461.0 J/(mol K)
Rotational constants (GHz): 1.361, 0.276, 0.266

26
c1nc(NCc2ccc3occc3n2)c[nH]1
H 0.02 1.69 2.89
H 0.07 -4.18 0.04
N 2.26 -0.38 -0.93
C 1.86 -1.68 -0.64
C 0.27 0.98 -0.45
H -4.49 2.91 1.51
C -0.24 1.59 1.85
H -0.38 -1.73 -0.51
C -1.49 1.91 1.36
C 2.11 -3.75 -0.17
H 1.66 0.81 1.17
C -3.56 2.53 1.12
H 0.67 0.01 -2.28
C -3.18 2.18 -0.12
H 2.54 -4.72 0.03
N 2.80 -2.67 -0.46
C 0.59 -2.18 -0.46
C 0.66 1.11 0.90
O -2.56 2.38 2.05
H 3.14 -0.38 -1.42
H 1.76 1.35 -1.92
H -3.78 2.20 -1.01
C -1.81 1.76 0.01
N -0.94 1.29 -0.91
C 1.25 0.49 -1.49
N 0.78 -3.51 -0.15

**O=C(Nc1nc(S(=O)(=O)Nc2cnccn2)n[nH]1)[C@@H]1CCCCS1, C12H15N7O3S2**

Vibrational wavenumbers, cm⁻¹: 9, 16, 29, 34, 47, 58, 78, 112, 119, 147, 151, 170, 205, 211, 247, 287, 292, 309, 317, 330, 373, 381, 389, 412, 422, 425, 465, 492, 520, 560, 565, 577, 619, 620, 647, 663, 685, 693, 738, 744, 754, 763, 771, 822, 834, 847, 859, 862, 902, 939, 944, 956, 984, 985, 1003, 1022, 1027, 1049, 1084, 1085, 1092, 1104, 1138, 1149, 1180, 1183, 1206, 1211, 1213, 1239, 1269, 1271, 1292, 1300, 1320, 1331, 1337, 1350, 1380, 1393, 1394, 1396, 1432, 1446, 1466, 1469, 1482, 1487, 1488, 1499, 1519, 1554, 1590, 1626, 1640, 1749, 3009, 3020, 3037, 3044, 3052, 3084, 3090, 3104, 3113, 3185, 3203, 3224, 3565, 3585, 3626
Zero-point energy: 776 kJ/mol
Entropy at 298.15 K (vibrations below 60 cm^-1 counted as 60): 639.9 J/(mol K)
Rotational constants (GHz): 0.383, 0.092, 0.085

39
O=C(Nc1nc(S(=O)(=O)Nc2cnccn2)n[nH]1)[C@@H]1CCCCS1
C 3.52 3.53 -0.29
H 0.26 3.65 -2.67
C -2.34 -4.47 0.58
C 2.26 4.39 -2.30
H 0.66 3.67 -0.21
C -1.52 -4.19 1.69
H 4.01 3.15 -2.33
S 2.44 2.09 -0.08
O -4.31 -2.88 2.26
H 4.31 4.80 -1.81
H 1.52 2.44 -2.86
N -1.96 -3.47 2.81
H -1.21 -3.26 3.46
O -3.07 -1.72 4.08
N -0.32 1.17 0.44
N -2.28 -0.10 -0.15
H 2.38 4.72 -3.33
H 1.19 -5.70 0.80
N -1.88 -5.17 -0.45
H -2.41 0.25 -1.08
C -0.62 -5.61 -0.37
H 4.49 3.22 0.10
S -3.12 -2.32 2.79
H 3.14 4.34 0.35
H 0.37 1.31 1.16
C 1.20 3.29 -2.25
O -0.96 1.63 -1.68
H -0.24 -6.18 -1.20
C -2.52 -1.16 1.61
H -3.36 -4.12 0.54
C 0.18 -5.34 0.74
H 1.89 5.26 -1.74
C 3.61 3.97 -1.74
N -1.41 -0.41 1.84
C -0.19 1.82 -0.76
C 0.95 2.82 -0.83
C -1.30 0.24 0.70
N -3.08 -1.03 0.42
N -0.27 -4.62 1.77

**N#CCCC(=O)[C@@H](O)c1ccccc1, C11H11NO2**

Vibrational wavenumbers, cm⁻¹: 29, 36, 46, 77, 79, 113, 205, 217, 244, 336, 340, 366, 410, 417, 442, 489, 521, 571, 625, 637, 711, 719, 761, 782, 842, 861, 890, 936, 962, 991, 1010, 1019, 1025, 1045, 1049, 1094, 1112, 1157, 1175, 1190, 1196, 1228, 1251, 1306, 1320, 1324, 1348, 1376, 1409, 1429, 1462, 1480, 1490, 1532, 1636, 1652, 1764, 2300, 2990, 3054, 3083, 3094, 3131, 3170, 3185, 3194, 3202, 3211, 3708
Zero-point energy: 521 kJ/mol
Entropy at 298.15 K (vibrations below 60 cm^-1 counted as 60): 484.3 J/(mol K)
Rotational constants (GHz): 0.919, 0.437, 0.336

25
N#CCCC(=O)[C@@H](O)c1ccccc1
C -1.49 -1.02 1.08
H 1.43 0.11 -0.03
C -1.29 0.14 0.32
H 1.28 1.27 -1.32
C 2.65 -0.37 -1.76
O 0.21 -1.50 -2.31
C 3.84 0.31 -1.25
C -1.14 1.43 2.36
H 2.73 -1.43 -1.55
H -1.78 -1.43 -2.26
C -1.12 1.36 0.97
C -1.51 -0.95 2.47
C -1.21 0.04 -1.18
C 0.15 -0.51 -1.60
H -1.35 0.33 4.19
H -1.67 -1.84 3.05
N 4.77 0.87 -0.84
H -1.28 1.05 -1.60
O -2.22 -0.77 -1.71
H -1.01 2.38 2.85
C -1.33 0.28 3.11
H 2.61 -0.26 -2.84
H -0.98 2.26 0.38
C 1.39 0.20 -1.11
H -1.65 -1.96 0.58

**COc1c(C(C)(C)C)nc(NC(F)(F)F)c2[nH]c(F)nc12, C12H14F4N4O**

Vibrational wavenumbers, cm⁻¹: 10, 29, 41, 57, 74, 97, 128, 161, 170, 188, 192, 192, 222, 238, 250, 270, 298, 308, 322, 329, 340, 382, 395, 403, 443, 459, 481, 505, 524, 542, 558, 585, 614, 626, 653, 684, 712, 718, 751, 762, 789, 804, 839, 902, 952, 954, 963, 967, 1016, 1048, 1056, 1056, 1111, 1140, 1175, 1185, 1217, 1225, 1246, 1248, 1253, 1280, 1316, 1322, 1342, 1370, 1393, 1400, 1425, 1431, 1459, 1482, 1490, 1491, 1495, 1498, 1507, 1510, 1511, 1522, 1532, 1537, 1623, 1639, 1689, 3031, 3033, 3037, 3039, 3099, 3102, 3115, 3128, 3131, 3140, 3146, 3165, 3559, 3679
Zero-point energy: 697 kJ/mol
Entropy at 298.15 K (vibrations below 60 cm^-1 counted as 60): 602.0 J/(mol K)
Rotational constants (GHz): 0.381, 0.252, 0.165

35
COc1c(C(C)(C)C)nc(NC(F)(F)F)c2[nH]c(F)nc12
H 0.90 2.42 -2.11
F 1.13 1.47 4.31
C -1.13 -0.74 1.20
C -0.85 -0.77 -0.17
H -0.61 0.64 -4.03
C -1.47 -3.01 -0.61
N 0.58 1.13 0.15
F -2.54 -1.46 4.19
H -0.47 -3.33 -0.32
H 0.41 -1.85 -2.48
O -1.44 -1.64 -1.02
H -1.80 -3.57 -1.47
C 0.37 0.31 -2.14
C 1.34 1.47 -2.39
H -0.81 0.50 4.13
C 1.81 1.91 3.23
H 1.38 2.85 1.52
H -2.15 -3.16 0.22
C -0.53 0.23 2.01
H 2.26 1.35 -1.83
C 1.06 -0.99 -2.59
H 1.97 -1.16 -2.01
F 2.48 3.00 3.57
N -2.00 -1.53 1.96
F 2.70 0.95 2.95
H 1.35 -0.90 -3.64
N -1.05 0.03 3.28
H 1.58 1.50 -3.45
C -1.89 -1.02 3.14
H -1.60 -0.26 -2.88
C -0.89 0.55 -2.98
N 0.93 2.22 2.18
C 0.01 0.22 -0.66
H -1.37 1.48 -2.68
C 0.33 1.16 1.45

**COc1ccc(CSC(=O)CF)cc1, C10H11FO2S**

Vibrational wavenumbers, cm⁻¹: 24, 34, 58, 83, 100, 120, 155, 168, 221, 256, 279, 348, 368, 422, 444, 451, 513, 522, 540, 566, 628, 645, 692, 750, 763, 826, 844, 850, 881, 956, 976, 1006, 1032, 1082, 1091, 1126, 1160, 1183, 1187, 1198, 1214, 1234, 1264, 1278, 1291, 1338, 1355, 1386, 1453, 1460, 1480, 1485, 1507, 1518, 1555, 1631, 1664, 1731, 3022, 3072, 3073, 3090, 3134, 3136, 3158, 3171, 3196, 3207, 3222
Zero-point energy: 508 kJ/mol
Entropy at 298.15 K (vibrations below 60 cm^-1 counted as 60): 497.8 J/(mol K)
Rotational constants (GHz): 1.317, 0.268, 0.255

25
COc1ccc(CSC(=O)CF)cc1
C -1.20 0.58 -1.23
H 3.20 0.26 -0.31
O 1.03 -2.87 0.20
H -3.22 1.94 -2.55
H 0.07 -1.12 -1.49
H -4.28 2.88 -1.48
H 1.74 2.10 0.76
C 0.92 1.67 0.20
H 0.35 -3.44 2.74
C -3.51 2.12 -1.51
C -0.01 -0.13 -1.07
C 1.56 -2.54 1.24
C -0.25 2.39 0.05
O -2.43 2.63 -0.76
C -1.32 1.85 -0.67
C 1.41 -3.41 2.47
C 1.06 0.39 -0.36
H -3.89 1.19 -1.08
S 2.53 -1.09 1.47
H -2.01 0.14 -1.79
H 1.76 -4.41 2.23
H 2.39 -1.20 -0.90
C 2.33 -0.38 -0.19
H -0.36 3.38 0.48
F 2.13 -2.92 3.53

**CC(=O)N[C@@H]1NC[C@@H](Nc2nnc3c(n2)CCS3)[C@H]2CCC[C@@H]12, C15H22N6OS**

Vibrational wavenumbers, cm⁻¹: 19, 26, 41, 48, 62, 74, 80, 103, 126, 142, 159, 175, 191, 224, 240, 263, 298, 304, 308, 360, 390, 392, 415, 424, 472, 476, 481, 509, 534, 583, 586, 590, 625, 648, 670, 697, 703, 718, 729, 745, 790, 791, 798, 807, 862, 865, 906, 918, 936, 943, 963, 979, 992, 996, 1002, 1009, 1013, 1041, 1052, 1060, 1073, 1085, 1092, 1108, 1127, 1138, 1151, 1154, 1186, 1201, 1205, 1221, 1238, 1243, 1262, 1273, 1282, 1298, 1299, 1307, 1316, 1327, 1336, 1339, 1344, 1352, 1368, 1381, 1392, 1402, 1409, 1424, 1459, 1468, 1476, 1490, 1494, 1496, 1501, 1503, 1505, 1525, 1537, 1541, 1576, 1617, 1734, 2981, 3011, 3024, 3042, 3049, 3055, 3060, 3069, 3070, 3072, 3094, 3095, 3102, 3107, 3116, 3120, 3133, 3143, 3157, 3543, 3615, 3648
Zero-point energy: 992 kJ/mol
Entropy at 298.15 K (vibrations below 60 cm^-1 counted as 60): 629.8 J/(mol K)
Rotational constants (GHz): 0.737, 0.101, 0.100

45
CC(=O)N[C@@H]1NC[C@@H](Nc2nnc3c(n2)CCS3)[C@H]2CCC[C@@H]12
H 6.27 -2.03 -0.93
H -4.20 -1.58 2.42
H 2.84 1.12 -2.07
H 2.94 -1.72 -1.86
S -5.37 1.82 3.12
H 0.29 1.82 0.60
H -1.86 0.62 -2.91
H -6.27 -0.33 3.69
H 0.40 2.00 -1.58
C 5.48 -1.97 -1.67
C 0.44 -0.28 0.64
C 4.67 -0.72 -1.41
N -1.84 2.45 1.48
N 3.33 -0.83 -1.59
H 3.38 1.15 0.15
H 0.56 -1.87 -0.76
H 1.11 -0.69 -2.74
C -1.30 0.68 -1.97
H 0.02 -1.00 1.34
C -3.76 1.68 2.41
C 1.04 -0.05 -1.86
C -1.42 1.17 1.42
H 0.32 1.46 -3.25
C -5.61 0.02 2.90
C 0.15 1.15 -2.22
H -1.93 -0.86 -0.52
H -3.93 -0.81 3.99
H -1.82 1.39 -1.33
C 1.93 -0.10 0.89
C -3.29 0.36 2.35
H 2.09 0.29 1.89
C 0.24 -0.83 -0.79
H 4.88 -2.87 -1.66
H -1.37 -1.49 -2.05
H 2.43 -1.08 0.83
H 5.95 -1.87 -2.65
C -4.23 -0.63 2.95
O 5.19 0.33 -1.08
N -3.04 2.71 1.99
C -1.20 -0.71 -1.31
H -6.09 -0.15 1.94
N -0.20 0.99 0.88
N -2.11 0.08 1.85
N 2.44 0.86 -0.08
C 2.45 0.33 -1.43